Computed enthalpies of homolysis (isolated molecules, 298.15 K, machine-learned potential, ±0.5 kcal/mol)

C#CC1CCCCC1C#N:

bond	radicals formed	enthalpy of homolysis (kcal/mol)
C-H	[C]#CC1CCCCC1C#N + [H]	133.4
C-C	[C]#C + N#CC1[CH]CCCC1	124.7
C-C	C#CC1[CH]CCCC1 + [C]#N	120.5
C-H	C#CC1CCC[CH]C1C#N + [H]	100.8
C-H	C#CC1[CH]CCCC1C#N + [H]	100.7
C-H	C#CC1C[CH]CCC1C#N + [H]	99.6
C-H	C#CC1CC[CH]CC1C#N + [H]	99.6
C-H	C#CC1CCCC[C]1C#N + [H]	91.9
C-H	C#C[C]1CCCCC1C#N + [H]	88.4

CN1CCC(N(C)C)C1:

bond	radicals formed	enthalpy of homolysis (kcal/mol)
C-H	CN1C[CH]C(N(C)C)C1 + [H]	98.9
C-H	[CH2]N1CCC(N(C)C)C1 + [H]	92.3
C-H	[CH2]N(C)C1CCN(C)C1 + [H]	92.3
C-H	CN1CC[C](N(C)C)C1 + [H]	91.6
C-H	CN1[CH]CC(N(C)C)C1 + [H]	90.8
C-H	CN1[CH]C(N(C)C)CC1 + [H]	90.8
C-N	C[N]C1CCN(C)C1 + [CH3]	78.1
C-N	CN1C[CH]CC1 + C[N]C	77.7
C-N	[CH3] + CN(C)C1CC[N]C1	77.5

NC(=O)c1cc(C2CC2)on1:

bond	radicals formed	enthalpy of homolysis (kcal/mol)
C-H	NC(=O)c1[c]c(C2CC2)on1 + [H]	122.8
C-C	NC(=O)c1c[c]on1 + [CH]1CC1	122.1
N-H	[NH]C(=O)c1cc(C2CC2)on1 + [H]	115.5
C-H	NC(=O)c1cc(C2[CH]C2)on1 + [H]	108.9
C-C	N[C]=O + [c]1cc(C2CC2)on1	105.4
C-N	[NH2] + O=[C]c1cc(C2CC2)on1	102.8
C-H	NC(=O)c1cc([C]2CC2)on1 + [H]	98.5